A distorted molecule, computed positions (Å), relaxed positions (Å), forces (eV/Å, ±0.009) and work on the way back, half of force times distance (eV). Atoms in the order of the SMILES, hydrogens last

OCCc1cc(-c2ccco2)on1

atom x y z x0 y0 z0 Fx Fy Fz work
O1 -3.81 -1.69 -0.19 -3.81 -1.69 -0.19 -0.61 -1.01 0.83 0.00
C2 -3.41 -1.68 1.20 -3.35 -1.59 1.14 4.87 7.59 -5.19 0.64
C3 -1.85 -1.84 1.25 -1.85 -1.84 1.25 -0.95 -0.75 0.58 0.00
C4 -1.03 -0.81 0.54 -1.03 -0.81 0.54 -0.49 0.08 -0.04 0.00
C5 0.39 -0.63 0.58 0.39 -0.63 0.58 -0.02 -0.07 0.06 0.00
C6 0.60 0.42 -0.25 0.60 0.42 -0.25 -0.04 0.03 -0.03 0.00
C7 1.78 1.12 -0.66 1.78 1.12 -0.66 0.01 0.01 -0.01 0.00
C8 1.99 2.17 -1.51 1.99 2.17 -1.51 0.01 0.00 0.00 0.00
C9 3.40 2.40 -1.51 3.40 2.40 -1.51 0.00 0.01 -0.01 0.00
C10 3.93 1.49 -0.66 3.93 1.49 -0.66 0.01 0.01 -0.02 0.00
O11 2.96 0.70 -0.13 2.96 0.70 -0.13 -0.01 -0.01 0.01 0.00
O12 -0.57 0.86 -0.75 -0.57 0.86 -0.75 0.03 0.00 0.00 0.00
N13 -1.59 0.07 -0.24 -1.59 0.07 -0.24 -0.01 0.02 -0.01 0.00
H14 -3.41 -0.96 -0.68 -3.41 -0.96 -0.68 0.20 0.09 0.55 0.00
H15 -3.59 -0.62 1.56 -3.59 -0.62 1.56 -0.19 -1.47 0.11 0.00
H16 -3.88 -2.35 1.71 -3.88 -2.35 1.71 -3.11 -4.47 3.07 0.00
H17 -1.56 -1.85 2.31 -1.56 -1.85 2.31 0.18 -0.04 0.03 0.00
H18 -1.61 -2.82 0.84 -1.61 -2.82 0.84 0.12 0.01 0.02 0.00
H19 1.12 -1.20 1.13 1.12 -1.20 1.13 0.00 0.00 0.01 0.00
H20 1.23 2.69 -2.07 1.23 2.69 -2.07 0.00 0.00 0.00 0.00
H21 3.94 3.15 -2.06 3.94 3.15 -2.06 -0.01 -0.01 0.01 0.00
H22 4.93 1.28 -0.34 4.93 1.28 -0.34 0.00 -0.01 0.00 0.00

Sum of the work: 0.64 eV. Energy above the relaxed shape: 0.63 eV